Reaction thermochemistry (computed, isolated molecules, 298.15 K, ±2 kJ/mol)

reaction: ΔH (kJ/mol) | Gibbs energy of reaction (kJ/mol)
CS(=O)(=O)CC(O)(Cl)CF + Cl -> CS(=O)(=O)CC(O)CF + ClCl: 135 | 130
CS(=O)(=O)CC(=O)CF + [H][H] -> CS(=O)(=O)CC(O)CF: -86 | -47
CS(=O)(=O)C=CCF + O -> CS(=O)(=O)CC(O)CF: -62 | -13
O=S(=O)(CCl)CC(O)CF + Cl -> CS(=O)(=O)CC(O)CF + ClCl: 91 | 89
CS(=O)(=O)CC=CF + O -> CS(=O)(=O)CC(O)CF: -47 | 2
CCS(C)(=O)=O + OCCF -> CS(=O)(=O)CC(O)CF + C: -28 | -16
CC(O)CS(C)(=O)=O + CF -> CS(=O)(=O)CC(O)CF + C: -20 | -15
CS(=O)(=O)CC=CS + O -> CS(=O)(=O)CC(O)CS: -46 | 4
CC(O)CS + CS(C)(=O)=O -> CS(=O)(=O)CC(O)CS + C: -13 | -5
O=S(=O)(CCl)CC(O)CS + Cl -> CS(=O)(=O)CC(O)CS + ClCl: 95 | 91
CS(=O)(=O)CC(=O)CS + [H][H] -> CS(=O)(=O)CC(O)CS: -74 | -36
CS(=O)(=O)CC(O)C(S)Cl + Cl -> CS(=O)(=O)CC(O)CS + ClCl: 115 | 110
CS(=O)(=O)C=CCS + O -> CS(=O)(=O)CC(O)CS: -63 | -14
CCS + CS(=O)(=O)CCO -> CS(=O)(=O)CC(O)CS + C: -31 | -21
C=C(O)CSC + Br -> CSCC(O)CBr: -48 | -4
CCSC + OCCBr -> CSCC(O)CBr + C: -31 | -20
CSCC=CBr + O -> CSCC(O)CBr: -53 | -6
CSCC(O)C(Cl)Br + Cl -> CSCC(O)CBr + ClCl: 105 | 102
CBr + CSCC(C)O -> CSCC(O)CBr + C: -14 | -8
CSCC(O)CCl + Br -> CSCC(O)CBr + Cl: -9 | -9
CSC(Cl)C(O)CBr + Cl -> CSCC(O)CBr + ClCl: 115 | 112
CSC=CCBr + O -> CSCC(O)CBr: -48 | 1
CS(=O)CC(O)CC#N + O -> CSCC(O)CC#N + OO: 224 | 216
CSC(Cl)C(O)CC#N + Cl -> CSCC(O)CC#N + ClCl: 115 | 112
CCSC + N#CCCO -> CSCC(O)CC#N + C: -36 | -25
CSCC(=O)CC#N + [H][H] -> CSCC(O)CC#N: -77 | -39
N#CCC(O)CSCCl + Cl -> CSCC(O)CC#N + ClCl: 106 | 103
CC#N + CSCC(C)O -> CSCC(O)CC#N + C: -7 | -1
CSCC(O)CC(N)=O -> CSCC(O)CC#N + O: 78 | 30
CSCC=CC#N + O -> CSCC(O)CC#N: -44 | 3